Effects of one substituent (calculated, isolated molecules, 298.15 K, ±0.6 kcal/mol):

Bond dissociation enthalpy

{"substituent": "dimethylamino", "molecule": "CN(C)c1c[nH]c2cc(C(C)(C)C)ccc12", "product": "CN(C)C1=C[N]c2cc(C(C)(C)C)ccc21 + [H]", "bond_dissociation_enthalpy_kcal_per_mol": 80.2}
{"substituent": "hydroxy", "molecule": "CC(C)(C)c1ccc2c(O)c[nH]c2c1", "product": "CC(C)(C)c1ccc2c(c1)[N]C=C2O + [H]", "bond_dissociation_enthalpy_kcal_per_mol": 83.4}
{"substituent": "methylthio", "molecule": "CSc1c[nH]c2cc(C(C)(C)C)ccc12", "product": "CSC1=C[N]c2cc(C(C)(C)C)ccc21 + [H]", "bond_dissociation_enthalpy_kcal_per_mol": 85.2}
{"substituent": "vinyl", "molecule": "C=Cc1c[nH]c2cc(C(C)(C)C)ccc12", "product": "C=CC1=C[N]c2cc(C(C)(C)C)ccc21 + [H]", "bond_dissociation_enthalpy_kcal_per_mol": 85.8}
{"substituent": "acetamido", "molecule": "CC(=O)Nc1c[nH]c2cc(C(C)(C)C)ccc12", "product": "CC(=O)NC1=C[N]c2cc(C(C)(C)C)ccc21 + [H]", "bond_dissociation_enthalpy_kcal_per_mol": 85.9}
{"substituent": "mercapto", "molecule": "CC(C)(C)c1ccc2c(S)c[nH]c2c1", "product": "CC(C)(C)c1ccc2c(c1)[N]C=C2S + [H]", "bond_dissociation_enthalpy_kcal_per_mol": 86.6}
{"substituent": "cyclopropyl", "molecule": "CC(C)(C)c1ccc2c(C3CC3)c[nH]c2c1", "product": "CC(C)(C)c1ccc2c(c1)[N]C=C2C1CC1 + [H]", "bond_dissociation_enthalpy_kcal_per_mol": 87.6}
{"substituent": "acetoxy", "molecule": "CC(=O)Oc1c[nH]c2cc(C(C)(C)C)ccc12", "product": "CC(=O)OC1=C[N]c2cc(C(C)(C)C)ccc21 + [H]", "bond_dissociation_enthalpy_kcal_per_mol": 88.1}
{"substituent": "chloro", "molecule": "CC(C)(C)c1ccc2c(Cl)c[nH]c2c1", "product": "CC(C)(C)c1ccc2c(c1)[N]C=C2Cl + [H]", "bond_dissociation_enthalpy_kcal_per_mol": 88.3}
{"substituent": "bromo", "molecule": "CC(C)(C)c1ccc2c(Br)c[nH]c2c1", "product": "CC(C)(C)c1ccc2c(c1)[N]C=C2Br + [H]", "bond_dissociation_enthalpy_kcal_per_mol": 88.5}
{"substituent": "methyl", "molecule": "Cc1c[nH]c2cc(C(C)(C)C)ccc12", "product": "CC1=C[N]c2cc(C(C)(C)C)ccc21 + [H]", "bond_dissociation_enthalpy_kcal_per_mol": 89.5}
{"substituent": "tert-butyl", "molecule": "CC(C)(C)c1ccc2c(C(C)(C)C)c[nH]c2c1", "product": "CC(C)(C)C1=C[N]c2cc(C(C)(C)C)ccc21 + [H]", "bond_dissociation_enthalpy_kcal_per_mol": 89.6}
{"substituent": "hydroxymethyl", "molecule": "CC(C)(C)c1ccc2c(CO)c[nH]c2c1", "product": "CC(C)(C)c1ccc2c(c1)[N]C=C2CO + [H]", "bond_dissociation_enthalpy_kcal_per_mol": 91.4}
{"substituent": "H", "molecule": "CC(C)(C)c1ccc2cc[nH]c2c1", "product": "CC(C)(C)c1ccc2c(c1)[N]C=C2 + [H]", "bond_dissociation_enthalpy_kcal_per_mol": 91.5}
{"substituent": "carbamoyl", "molecule": "CC(C)(C)c1ccc2c(C(N)=O)c[nH]c2c1", "product": "CC(C)(C)c1ccc2c(c1)[N]C=C2C(N)=O + [H]", "bond_dissociation_enthalpy_kcal_per_mol": 92.6}
{"substituent": "methoxycarbonyl", "molecule": "COC(=O)c1c[nH]c2cc(C(C)(C)C)ccc12", "product": "COC(=O)C1=C[N]c2cc(C(C)(C)C)ccc21 + [H]", "bond_dissociation_enthalpy_kcal_per_mol": 93.4}
{"substituent": "formyl", "molecule": "CC(C)(C)c1ccc2c(C=O)c[nH]c2c1", "product": "CC(C)(C)c1ccc2c(c1)[N]C=C2C=O + [H]", "bond_dissociation_enthalpy_kcal_per_mol": 93.9}
{"substituent": "carboxy", "molecule": "CC(C)(C)c1ccc2c(C(=O)O)c[nH]c2c1", "product": "CC(C)(C)c1ccc2c(c1)[N]C=C2C(=O)O + [H]", "bond_dissociation_enthalpy_kcal_per_mol": 94.0}
{"substituent": "nitro", "molecule": "CC(C)(C)c1ccc2c([N+](=O)[O-])c[nH]c2c1", "product": "CC(C)(C)c1ccc2c(c1)[N]C=C2[N+](=O)[O-] + [H]", "bond_dissociation_enthalpy_kcal_per_mol": 94.1}
{"substituent": "methylsulfonyl", "molecule": "CC(C)(C)c1ccc2c(S(C)(=O)=O)c[nH]c2c1", "product": "CC(C)(C)c1ccc2c(c1)[N]C=C2S(C)(=O)=O + [H]", "bond_dissociation_enthalpy_kcal_per_mol": 95.7}

{"substituent": "H", "molecule": "CSSCc1ccc(Cl)cc1", "product": "C[S] + [S]Cc1ccc(Cl)cc1", "bond_dissociation_enthalpy_kcal_per_mol": 67.3}
{"substituent": "propynyl", "molecule": "CC#CCSSCc1ccc(Cl)cc1", "product": "CC#CC[S] + [S]Cc1ccc(Cl)cc1", "bond_dissociation_enthalpy_kcal_per_mol": 69.5}
{"substituent": "2-oxopropyl", "molecule": "CC(=O)CCSSCc1ccc(Cl)cc1", "product": "CC(=O)CC[S] + [S]Cc1ccc(Cl)cc1", "bond_dissociation_enthalpy_kcal_per_mol": 69.9}
{"substituent": "phenoxy", "molecule": "Clc1ccc(CSSCOc2ccccc2)cc1", "product": "[S]Cc1ccc(Cl)cc1 + [S]COc1ccccc1", "bond_dissociation_enthalpy_kcal_per_mol": 70.1}
{"substituent": "methylsulfonyl", "molecule": "CS(=O)(=O)CSSCc1ccc(Cl)cc1", "product": "CS(=O)(=O)C[S] + [S]Cc1ccc(Cl)cc1", "bond_dissociation_enthalpy_kcal_per_mol": 70.4}
{"substituent": "2-furyl", "molecule": "Clc1ccc(CSSCc2ccco2)cc1", "product": "[S]Cc1ccc(Cl)cc1 + [S]Cc1ccco1", "bond_dissociation_enthalpy_kcal_per_mol": 70.6}
{"substituent": "2-thienyl", "molecule": "Clc1ccc(CSSCc2cccs2)cc1", "product": "[S]Cc1ccc(Cl)cc1 + [S]Cc1cccs1", "bond_dissociation_enthalpy_kcal_per_mol": 71.2}

Proton affinity

{"substituent": "trifluoromethyl", "molecule": "OC(S)C(F)(F)F", "product": "[OH2+]C(S)C(F)(F)F", "proton_affinity_kcal_per_mol": 170.7}
{"substituent": "chloro", "molecule": "OC(S)Cl", "product": "[OH2+]C(S)Cl", "proton_affinity_kcal_per_mol": 172.2}
{"substituent": "bromo", "molecule": "OC(S)Br", "product": "[OH2+]C(S)Br", "proton_affinity_kcal_per_mol": 172.6}
{"substituent": "cyanomethyl", "molecule": "N#CCC(O)S", "product": "N#CCC([OH2+])S", "proton_affinity_kcal_per_mol": 176.6}
{"substituent": "difluoromethyl", "molecule": "OC(S)C(F)F", "product": "[OH2+]C(S)C(F)F", "proton_affinity_kcal_per_mol": 177.3}
{"substituent": "H", "molecule": "OCS", "product": "[OH2+]CS", "proton_affinity_kcal_per_mol": 179.8}
{"substituent": "methylsulfonyl", "molecule": "CS(=O)(=O)C(O)S", "product": "CS(=O)(=O)C([OH2+])S", "proton_affinity_kcal_per_mol": 180.1}
{"substituent": "carboxy", "molecule": "O=C(O)C(O)S", "product": "O=C(O)C([OH2+])S", "proton_affinity_kcal_per_mol": 181.3}
{"substituent": "formyl", "molecule": "O=CC(O)S", "product": "O=CC([OH2+])S", "proton_affinity_kcal_per_mol": 181.6}
{"substituent": "fluoromethyl", "molecule": "OC(S)CF", "product": "[OH2+]C(S)CF", "proton_affinity_kcal_per_mol": 181.6}
{"substituent": "vinyl", "molecule": "C=CC(O)S", "product": "C=CC([OH2+])S", "proton_affinity_kcal_per_mol": 183.7}
{"substituent": "isopropenyl", "molecule": "C=C(C)C(O)S", "product": "C=C(C)C([OH2+])S", "proton_affinity_kcal_per_mol": 185.7}
{"substituent": "propargyl", "molecule": "C#CCC(O)S", "product": "C#CCC([OH2+])S", "proton_affinity_kcal_per_mol": 187.9}
{"substituent": "isopropyl", "molecule": "CC(C)C(O)S", "product": "CC(C)C([OH2+])S", "proton_affinity_kcal_per_mol": 188.7}
{"substituent": "hydroxymethyl", "molecule": "OCC(O)S", "product": "OCC([OH2+])S", "proton_affinity_kcal_per_mol": 189.1}
{"substituent": "dimethylphosphino", "molecule": "CP(C)C(O)S", "product": "CP(C)C([OH2+])S", "proton_affinity_kcal_per_mol": 189.5}
{"substituent": "allyl", "molecule": "C=CCC(O)S", "product": "C=CCC([OH2+])S", "proton_affinity_kcal_per_mol": 189.8}
{"substituent": "benzyl", "molecule": "OC(S)Cc1ccccc1", "product": "[OH2+]C(S)Cc1ccccc1", "proton_affinity_kcal_per_mol": 193.1}
{"substituent": "methoxymethyl", "molecule": "COCC(O)S", "product": "COCC([OH2+])S", "proton_affinity_kcal_per_mol": 193.5}
{"substituent": "2-hydroxyethyl", "molecule": "OCCC(O)S", "product": "OCCC([OH2+])S", "proton_affinity_kcal_per_mol": 200.8}